Geometry and vibrations, computed (isolated molecules, Å, at the energy minimum):

COC(=O)[C@@H](S[C@@]1(C(C)=O)CSCN(C#N)[C@H]1[N+](=O)[O-])C(=O)O, C11H13N3O7S2:

36
C11H13N3O7S2
H -0.4240 0.4372 -1.1678
C -2.6711 1.0607 -1.9828
C -3.5033 0.8851 0.2436
H -3.4867 1.8903 0.6585
C 2.4056 -1.9003 0.2634
C -1.0407 0.7052 -0.3163
C -0.7512 -0.2521 0.8548
H 3.9399 2.9513 -1.6943
H 3.0929 -0.0932 1.0862
C 2.2754 0.3641 -0.8132
H 3.5366 1.5717 -2.7582
C -0.8337 -1.7028 0.3185
O 0.3894 2.5702 -0.4744
C 3.2122 2.1816 -1.9199
H -0.7410 -3.7446 0.8402
O -1.3122 2.7347 0.8563
O 1.8292 -2.7797 0.8363
O -0.7388 -1.8959 -0.8688
S 0.8872 0.0500 1.6269
O 3.3792 -2.1007 -0.6356
N -2.9222 1.3639 -3.0751
H -0.4272 -2.6561 2.2052
H -2.0826 -2.8552 1.5877
C 2.2269 -0.4069 0.4972
N -2.4163 0.6932 -0.7174
N -0.6120 2.1293 0.0565
O 3.1337 1.3741 -0.7318
H -1.4828 -0.7335 2.8327
O 1.6275 0.0763 -1.7837
S -3.4224 -0.3338 1.5592
H -4.4397 0.7167 -0.2813
H 3.4704 -3.0557 -0.7477
C -1.0285 -2.8120 1.3132
C -1.7072 -0.0283 2.0359
H -1.6021 0.9817 2.4280
H 2.2396 2.6136 -2.1320

Vibrational wavenumbers, cm⁻¹: 31, 37, 54, 56, 63, 79, 96, 104, 109, 126, 132, 139, 148, 163, 177, 197, 210, 213, 219, 237, 257, 280, 302, 308, 326, 351, 357, 377, 387, 425, 435, 502, 507, 518, 537, 576, 593, 625, 636, 667, 735, 738, 753, 782, 788, 800, 820, 844, 877, 896, 921, 940, 954, 968, 987, 1035, 1044, 1056, 1159, 1170, 1172, 1185, 1187, 1203, 1218, 1228, 1255, 1266, 1297, 1302, 1318, 1343, 1355, 1377, 1392, 1396, 1439, 1461, 1478, 1481, 1483, 1487, 1496, 1507, 1615, 1772, 1803, 1833, 2286, 3056, 3060, 3076, 3080, 3082, 3139, 3141, 3148, 3160, 3167, 3176, 3193, 3770
Zero-point energy: 674 kJ/mol
Entropy at 298.15 K (vibrations below 60 cm^-1 counted as 60): 678.9 J/(mol K)
Rotational constants (GHz): 0.335, 0.219, 0.174

COC(=O)[C@@H](S[C@]1(C(C)=O)CSCN(C#N)[C@H]1[N+](=O)[O-])C(=O)O, C11H13N3O7S2:

36
C11H13N3O7S2
H -1.2830 0.7105 -1.9725
H -2.2678 -1.8823 1.9149
N -2.2449 1.7732 1.7836
C 0.9591 -0.9840 -1.4919
H -0.3547 0.9885 2.2305
N -0.0703 2.7248 1.1779
C -1.3097 1.3498 -1.0951
H 0.1812 4.4700 0.0809
C 1.8488 -2.1454 -1.1187
O -2.5109 2.8819 2.1967
H -1.5092 3.9632 0.2600
H 2.6617 -3.9230 0.6359
O -2.1255 -1.1875 -0.6114
O 0.5630 0.3409 -3.4229
H 2.5173 -4.6657 -0.9702
H -0.0634 -1.3277 -1.6336
O -3.0153 0.8320 1.6952
C -0.4906 3.6166 0.0840
C 0.4268 3.3090 2.2810
C 1.3847 -0.2078 -2.7412
C -1.4974 -0.7378 0.3185
H -0.6954 -2.4177 1.3105
H 1.2606 -4.9708 0.2631
H -0.7900 -1.0121 2.3750
C -0.7697 1.5014 1.3657
C -0.7614 0.6031 0.1204
H -2.3537 1.6124 -0.9094
N 0.9017 3.7994 3.2197
O 3.0514 -2.1493 -1.2744
C 1.9666 -4.2511 -0.1315
O 1.1658 -3.1377 -0.5727
C -1.2925 -1.5458 1.5740
O 2.6861 -0.1404 -2.9968
H 3.1639 -0.7375 -2.3908
S -0.3453 2.8116 -1.5130
S 1.0118 0.1355 -0.0413

Vibrational wavenumbers, cm⁻¹: 28, 33, 41, 57, 62, 78, 85, 98, 103, 107, 120, 137, 142, 143, 156, 174, 184, 215, 222, 227, 249, 285, 314, 325, 338, 350, 382, 398, 407, 408, 460, 469, 521, 551, 581, 595, 602, 645, 660, 695, 722, 764, 772, 791, 798, 804, 847, 859, 871, 890, 916, 918, 945, 953, 989, 1036, 1041, 1050, 1165, 1172, 1185, 1201, 1202, 1221, 1230, 1235, 1252, 1269, 1285, 1298, 1315, 1345, 1377, 1384, 1396, 1422, 1443, 1472, 1474, 1484, 1491, 1494, 1498, 1506, 1626, 1756, 1758, 1833, 2289, 3050, 3061, 3063, 3075, 3116, 3119, 3144, 3146, 3152, 3164, 3166, 3195, 3551
Zero-point energy: 674 kJ/mol
Entropy at 298.15 K (vibrations below 60 cm^-1 counted as 60): 685.5 J/(mol K)
Rotational constants (GHz): 0.356, 0.178, 0.156

COC(=O)[C@@H](S[C@@H]1C[C@H](S)C[C@@H]1[Si](C)(C)C)n1nnnc1C#N, C13H21N5O2S2Si:

44
C13H21N5O2S2Si
H -1.5345 1.2303 -0.3062
C -1.3370 -1.2907 1.3472
H 1.1526 0.3058 -3.4380
H 1.3887 4.1231 0.7816
C -1.2347 -1.2298 2.8662
S 0.0136 -0.3349 0.6167
H 0.3249 2.7860 1.2200
H -0.5386 0.0602 5.0233
H -0.8377 -0.9053 -3.7132
N -2.4649 -3.2136 0.3918
H 1.5188 -0.5391 -1.9426
H 3.6969 2.0854 0.1862
N -0.9103 -4.7425 0.4371
H -2.1398 -0.6681 5.2550
C -0.4806 -0.9567 -2.6876
H -0.3762 1.8162 -2.3208
Si 1.5110 2.3147 -0.9039
C 0.2019 1.1639 -1.6513
H -2.2875 -0.8635 1.0352
H -1.0703 -3.2759 -2.7492
H -2.0003 1.0858 4.9387
H -2.1189 -1.2577 -1.2444
N -2.1870 -4.4441 0.1115
C 2.9458 1.3758 -0.1662
C 0.7304 -0.0146 -2.4871
H 2.5840 2.7588 -3.0983
C 0.6879 3.3870 0.3848
O -0.7825 -2.1123 3.5423
N -1.3532 -2.6742 0.9140
H 2.6546 0.7531 0.6789
H -2.2916 0.1501 -2.2779
H -0.1598 3.9310 -0.0356
H 2.9054 4.0653 -1.9634
C -1.5847 0.1069 4.7347
C -0.4079 -3.6290 0.9316
C -1.5672 -0.4485 -1.7194
C 0.9291 -3.4440 1.3791
O -1.7072 -0.0710 3.3129
C 2.1396 3.3707 -2.3116
C -0.8579 0.5031 -0.7547
N 2.0195 -3.2849 1.7297
H 1.3358 3.9585 -2.7579
H 3.4259 0.7337 -0.9060
S 0.0639 -2.6651 -2.3832

Vibrational wavenumbers, cm⁻¹: 21, 30, 36, 46, 51, 63, 67, 76, 85, 95, 113, 138, 142, 152, 155, 158, 167, 171, 182, 187, 195, 209, 218, 223, 242, 263, 270, 305, 330, 335, 354, 369, 378, 406, 480, 503, 545, 602, 618, 644, 665, 673, 680, 701, 703, 707, 728, 742, 756, 765, 768, 796, 814, 859, 864, 864, 874, 876, 916, 938, 940, 968, 992, 1007, 1011, 1036, 1065, 1087, 1105, 1155, 1169, 1186, 1186, 1194, 1209, 1223, 1239, 1244, 1266, 1274, 1284, 1288, 1292, 1299, 1300, 1303, 1326, 1344, 1362, 1375, 1458, 1459, 1462, 1462, 1469, 1472, 1478, 1481, 1491, 1497, 1498, 1507, 1536, 1810, 2308, 2694, 2980, 3024, 3026, 3029, 3036, 3043, 3072, 3074, 3090, 3105, 3106, 3108, 3110, 3111, 3111, 3113, 3120, 3125, 3160, 3192
Zero-point energy: 890 kJ/mol
Entropy at 298.15 K (vibrations below 60 cm^-1 counted as 60): 744.0 J/(mol K)
Rotational constants (GHz): 0.281, 0.177, 0.135

COC(=O)[C@@H](S[C@H]1C[C@H](S)C[C@@H]1[Si](C)(C)C)n1nnnc1C#N, C13H21N5O2S2Si:

44
C13H21N5O2S2Si
C 0.7897 -0.4244 3.6157
C 0.5234 1.0141 -1.9221
Si -2.6274 -0.8176 -0.3533
H -3.2956 -1.1542 2.0026
H -3.8132 -2.1112 -2.1042
O 3.5750 0.4929 2.9126
O 4.2691 -0.0572 0.8429
N -0.1034 2.8679 2.7823
C 2.0932 0.7905 1.0386
H -2.8287 1.6643 -0.3650
H 1.5447 1.3805 -1.8280
H -4.6540 -2.2258 -0.5598
C -3.4524 0.8270 -0.6840
H -0.5109 -1.8277 -1.0475
H 1.1329 -0.7389 -3.0047
S 1.3439 -0.6235 0.1957
H -1.8717 -0.1332 1.9110
H 2.3070 1.5806 0.3190
H -1.1726 -1.5350 -3.3084
H 5.3674 -1.2490 2.1410
H -3.6858 0.9633 -1.7408
H -4.3903 0.8945 -0.1301
C 0.5944 0.8873 3.1023
H -0.4567 0.9200 0.0248
C 3.3923 0.3911 1.7308
C -2.3468 -1.0175 1.4813
N -0.2129 1.7998 3.6052
C 5.5289 -0.4645 1.4078
N 1.1853 1.3828 1.9994
H -1.7883 0.0914 -3.0265
C 0.0213 0.2483 -0.6903
S 0.5311 0.7141 -4.7234
H 6.1126 -0.8271 0.5711
N 0.9334 -1.4984 4.0193
H -3.1987 -3.1787 -0.8410
N 0.7257 2.6310 1.8202
H 6.0130 0.3840 1.8825
C -1.0001 -0.6161 -2.7517
H -1.7146 -1.8780 1.7048
C 0.3498 0.0213 -3.0655
C -0.9561 -0.8418 -1.2280
H -0.1262 1.8761 -2.0965
C -3.6685 -2.2117 -1.0273
H -0.4595 1.6086 -4.6126

Vibrational wavenumbers, cm⁻¹: 12, 26, 31, 33, 36, 48, 64, 69, 86, 91, 105, 139, 142, 151, 152, 158, 161, 170, 178, 184, 194, 201, 210, 216, 235, 248, 273, 281, 323, 330, 362, 378, 398, 421, 467, 484, 538, 547, 596, 636, 643, 679, 694, 702, 708, 712, 732, 744, 761, 767, 786, 796, 815, 858, 863, 867, 881, 901, 908, 938, 947, 962, 983, 1007, 1036, 1053, 1062, 1100, 1101, 1148, 1157, 1184, 1186, 1198, 1224, 1240, 1249, 1261, 1265, 1270, 1290, 1291, 1294, 1299, 1304, 1307, 1337, 1340, 1357, 1377, 1456, 1458, 1458, 1460, 1470, 1471, 1474, 1476, 1481, 1498, 1499, 1506, 1532, 1810, 2309, 2690, 2998, 3023, 3025, 3025, 3026, 3032, 3052, 3058, 3074, 3094, 3103, 3104, 3104, 3109, 3110, 3111, 3112, 3114, 3162, 3196
Zero-point energy: 889 kJ/mol
Entropy at 298.15 K (vibrations below 60 cm^-1 counted as 60): 750.8 J/(mol K)
Rotational constants (GHz): 0.255, 0.159, 0.122

COC(=O)[C@@H](Sc1cc(O)sn1)N(C)c1nnc[nH]1, C9H11N5O3S2:

30
C9H11N5O3S2
C -2.0322 0.2445 -0.9920
H 3.2283 2.5927 3.0196
O 1.6279 1.8641 2.0369
N 0.7511 0.3163 0.0387
H 1.6743 2.8553 3.8613
H 2.0871 3.8476 2.4529
C 2.1861 2.8637 2.9030
C 0.5593 -2.9667 -1.1240
H 2.2398 0.6939 -1.3654
C 0.3394 2.0509 1.7515
N 0.1138 -3.1329 0.0870
H 1.4769 2.1195 -0.6802
O -0.3213 2.9754 2.1452
O -2.8046 -3.2362 -1.4624
H -2.5217 -1.2566 0.5699
H -2.3916 -3.6000 -0.6693
C 1.2866 1.1150 -1.0487
H 0.6601 -3.7342 -1.8702
C -2.4071 -1.0223 -0.4753
H 1.1604 -1.2296 -2.2031
S -1.6755 1.6554 0.0083
N 0.1681 -1.8993 0.7232
N -1.9259 0.3527 -2.3049
C 0.6186 -1.0373 -0.1554
H -0.5792 0.1512 1.5772
H 0.5978 1.1840 -1.8956
C -2.5356 -1.9174 -1.4976
S -2.2656 -1.1138 -2.9942
C -0.2239 0.9242 0.8960
N 0.9080 -1.6601 -1.3325

Vibrational wavenumbers, cm⁻¹: 23, 43, 56, 57, 75, 85, 114, 124, 151, 167, 180, 211, 231, 248, 253, 278, 297, 320, 332, 340, 387, 406, 425, 454, 484, 488, 550, 574, 609, 660, 668, 716, 736, 741, 761, 806, 814, 823, 827, 900, 922, 957, 989, 1030, 1050, 1069, 1116, 1132, 1153, 1156, 1171, 1185, 1209, 1219, 1248, 1279, 1316, 1343, 1364, 1372, 1408, 1448, 1459, 1469, 1479, 1497, 1500, 1507, 1524, 1547, 1569, 1627, 1795, 3016, 3068, 3093, 3100, 3141, 3153, 3186, 3244, 3276, 3671, 3759
Zero-point energy: 570 kJ/mol
Entropy at 298.15 K (vibrations below 60 cm^-1 counted as 60): 587.7 J/(mol K)
Rotational constants (GHz): 0.608, 0.245, 0.207

COC(=O)[C@@H](Sc1ccccc1)c1ccoc1, C13H12O3S:

29
C13H12O3S
H -5.0185 0.7842 0.8176
C 0.9535 0.7094 1.1363
H -3.7808 -0.1048 1.7494
H 1.0239 -1.5892 3.6256
O -3.1682 0.8764 0.0266
O -1.8025 -0.8938 0.2398
C 1.4179 0.0672 -3.3712
O 1.1572 -1.1312 -2.7864
C -0.0961 0.4137 -1.7711
H 2.1277 0.0533 -4.1770
C 0.6868 1.0486 -2.7946
C 0.2395 -0.9026 -1.8110
C 2.5581 -1.3278 2.1453
C 2.1741 0.4151 0.5266
H 3.1800 -2.1207 2.5362
C -4.1528 0.1355 0.7568
C 2.9717 -0.6055 1.0306
H -1.5248 1.9296 -1.3191
C 1.3462 -1.0293 2.7592
S -0.0607 2.0112 0.5017
C -0.9955 1.1173 -0.8234
H -0.0676 -1.7490 -1.2279
H 0.6965 2.0938 -3.0506
H -0.4052 0.2201 2.7197
C 0.5423 -0.0136 2.2556
H 2.4859 0.9828 -0.3391
H 3.9133 -0.8360 0.5526
H -4.3957 -0.7854 0.2339
C -2.0062 0.2310 -0.1421

Vibrational wavenumbers, cm⁻¹: 20, 41, 55, 57, 68, 110, 117, 149, 157, 204, 253, 278, 297, 329, 366, 372, 413, 418, 504, 614, 623, 624, 664, 702, 715, 739, 748, 752, 788, 815, 840, 856, 865, 889, 934, 939, 989, 999, 1007, 1017, 1044, 1045, 1063, 1094, 1097, 1118, 1174, 1182, 1185, 1197, 1198, 1214, 1223, 1268, 1283, 1308, 1344, 1374, 1432, 1473, 1480, 1496, 1507, 1512, 1547, 1622, 1631, 1632, 1787, 3066, 3096, 3148, 3182, 3182, 3189, 3197, 3204, 3210, 3254, 3290, 3309
Zero-point energy: 587 kJ/mol
Entropy at 298.15 K (vibrations below 60 cm^-1 counted as 60): 532.7 J/(mol K)
Rotational constants (GHz): 0.506, 0.427, 0.299